Relaxed molecules: computed positions (Å); atoms in the order of the SMILES, hydrogens last

## C=C(C)c1ccc(OC(C)=O)s1

Bonds of each atom but hydrogen, with their lengths:
C1: C2 1.341, H13 1.082, H14 1.079
C2: C1 1.341, C3 1.501, C4 1.461
C3: C2 1.501, H15 1.090, H16 1.086, H17 1.091
C4: C2 1.461, C5 1.368, S12 1.734
C5: C4 1.368, C6 1.426, H18 1.079
C6: C5 1.426, C7 1.363, H19 1.073
C7: C6 1.363, O8 1.371, S12 1.725
O8: C7 1.371, C9 1.365
C9: O8 1.365, C10 1.498, O11 1.197
C10: C9 1.498, H20 1.088, H21 1.084, H22 1.089
O11: C9 1.197
S12: C4 1.734, C7 1.725

Double bonds: C1=C2, C9=O11
Aromatic bonds: C4:C5, C4:S12, C5:C6, C6:C7, C7:S12

atom x y z
C1 1.889 -3.101 0.069
C2 1.183 -2.405 -0.834
C3 1.024 -2.892 -2.245
C4 0.524 -1.141 -0.513
C5 -0.205 -0.342 -1.351
C6 -0.721 0.840 -0.742
C7 -0.358 0.900 0.570
O8 -0.596 1.810 1.568
C9 -1.327 2.939 1.336
C10 -1.440 3.725 2.606
O11 -1.798 3.230 0.275
S12 0.594 -0.447 1.074
H13 2.010 -2.758 1.088
H14 2.365 -4.031 -0.200
H15 1.410 -2.162 -2.956
H16 1.560 -3.826 -2.386
H17 -0.028 -3.056 -2.483
H18 -0.377 -0.586 -2.388
H19 -1.314 1.582 -1.242
H20 -0.449 3.938 3.000
H21 -1.975 4.646 2.407
H22 -1.975 3.136 3.349

## C[Si](C)(C)[C@H]1NC(=O)[C@@H]1c1ccc(F)cc1

Bonds of each atom but hydrogen, with their lengths:
C1: Si2 1.867, H17 1.091, H18 1.091, H19 1.091
Si2: C1 1.867, C3 1.865, C4 1.867, C5 1.888
C3: Si2 1.865, H20 1.090, H21 1.091, H22 1.090
C4: Si2 1.867, H23 1.091, H24 1.090, H25 1.092
C5: Si2 1.888, N6 1.479, C9 1.565, H26 1.095
N6: C5 1.479, C7 1.362, H27 1.008
C7: N6 1.362, O8 1.205, C9 1.543
O8: C7 1.205
C9: C5 1.565, C7 1.543, C10 1.501, H28 1.092
C10: C9 1.501, C11 1.395, C16 1.395
C11: C10 1.395, C12 1.391, H29 1.082
C12: C11 1.391, C13 1.383, H30 1.080
C13: C12 1.383, F14 1.343, C15 1.381
F14: C13 1.343
C15: C13 1.381, C16 1.391, H31 1.081
C16: C10 1.395, C15 1.391, H32 1.081

Double bond: C7=O8
Aromatic bonds: C10:C11, C10:C16, C11:C12, C12:C13, C13:C15, C15:C16

atom x y z
C1 -2.384 -0.752 -2.807
Si2 -0.688 -0.470 -2.078
C3 0.483 -1.806 -2.646
C4 -0.045 1.221 -2.540
C5 -0.835 -0.540 -0.197
N6 -1.221 -1.852 0.366
C7 -0.109 -2.013 1.136
O8 0.249 -2.880 1.892
C9 0.482 -0.678 0.638
C10 0.762 0.369 1.676
C11 0.617 1.722 1.371
C12 0.889 2.703 2.319
C13 1.309 2.305 3.575
F14 1.569 3.246 4.497
C15 1.468 0.975 3.911
C16 1.194 0.005 2.952
H17 -2.355 -0.693 -3.896
H18 -3.099 -0.008 -2.453
H19 -2.767 -1.739 -2.543
H20 0.506 -1.852 -3.735
H21 0.172 -2.785 -2.277
H22 1.502 -1.628 -2.302
H23 -0.713 2.010 -2.190
H24 0.045 1.321 -3.622
H25 0.942 1.399 -2.109
H26 -1.462 0.266 0.197
H27 -2.042 -2.427 0.264
H28 1.363 -0.859 0.018
H29 0.288 2.020 0.384
H30 0.778 3.754 2.097
H31 1.797 0.708 4.905
H32 1.303 -1.043 3.195

## C/C(=C/Cl)c1ccco1

Bonds of each atom but hydrogen, with their lengths:
C1: C2 1.505, H10 1.089, H11 1.087, H12 1.089
C2: C1 1.505, C3 1.340, C5 1.452
C3: C2 1.340, Cl4 1.721, H13 1.078
Cl4: C3 1.721
C5: C2 1.452, C6 1.368, O9 1.372
C6: C5 1.368, C7 1.426, H14 1.072
C7: C6 1.426, C8 1.356, H15 1.075
C8: C7 1.356, O9 1.353, H16 1.075
O9: C5 1.372, C8 1.353

Double bond: C2=C3
Aromatic bonds: C5:C6, C5:O9, C6:C7, C7:C8, C8:O9

C2=C3 Z: C5 and Cl4 on the same side

atom x y z
C1 -1.236 -0.635 -1.659
C2 0.080 -0.155 -1.109
C3 1.099 0.008 -1.964
Cl4 2.682 0.541 -1.549
C5 0.134 0.095 0.320
C6 1.077 0.522 1.214
C7 0.448 0.539 2.494
C8 -0.827 0.124 2.293
O9 -1.040 -0.151 0.985
H10 -2.024 0.090 -1.462
H11 -1.164 -0.795 -2.732
H12 -1.533 -1.569 -1.184
H13 0.990 -0.197 -3.017
H14 2.091 0.787 0.988
H15 0.887 0.820 3.434
H16 -1.667 -0.023 2.947

## C=C[C@H](OC/C=C\F)C(C)=O

Bonds of each atom but hydrogen, with their lengths:
C1: C2 1.331, H12 1.080, H13 1.079
C2: C1 1.331, C3 1.499, H14 1.083
C3: C2 1.499, O4 1.407, C9 1.536, H15 1.095
O4: C3 1.407, C5 1.420
C5: O4 1.420, C6 1.489, H16 1.093, H17 1.096
C6: C5 1.489, C7 1.324, H18 1.080
C7: C6 1.324, F8 1.344, H19 1.078
F8: C7 1.344
C9: C3 1.536, C10 1.503, O11 1.210
C10: C9 1.503, H20 1.090, H21 1.085, H22 1.090
O11: C9 1.210

Double bonds: C1=C2, C6=C7, C9=O11

C3 [C@H]: H15, O4, C9 anticlockwise seen from C2
C6=C7 Z: C5 and F8 on the same side

atom x y z
C1 2.216 -0.490 1.933
C2 2.360 -0.068 0.679
C3 1.232 0.416 -0.182
O4 0.033 0.427 0.555
C5 -0.968 1.210 -0.079
C6 -2.214 1.097 0.728
C7 -3.364 0.632 0.264
F8 -3.502 0.216 -1.007
C9 1.153 -0.515 -1.401
C10 0.256 -1.715 -1.283
O11 1.837 -0.286 -2.373
H12 1.250 -0.483 2.415
H13 3.069 -0.836 2.496
H14 3.327 -0.077 0.192
H15 1.468 1.415 -0.564
H16 -1.145 0.869 -1.102
H17 -0.633 2.252 -0.126
H18 -2.184 1.401 1.764
H19 -4.279 0.541 0.827
H20 -0.788 -1.403 -1.314
H21 0.459 -2.396 -2.103
H22 0.413 -2.203 -0.321